# Computed interaction energies of Cl[C@@H]1CSCS1 and NC=O, S···H (isolated molecules, molecules kept rigid in the shapes that they have in contact, zero with the same shapes far apart, ±0.004 eV)

distance (Å): energy (eV)
2.11: -0.124
2.31: -0.280
2.51: -0.315
2.71: -0.297
2.91: -0.258
3.21: -0.196
3.51: -0.143
4.01: -0.083
4.51: -0.049
5.51: -0.018
6.51: -0.007
8.51: -0.001